Relaxed molecules, computed positions (Å). Atoms in the order of the SMILES, hydrogens last

atom x y z
C1 -2.724 -0.582 -1.936
C2 -2.798 -0.022 -0.539
O3 -3.683 0.724 -0.169
N4 -1.793 -0.444 0.295
C5 -1.690 -0.004 1.607
C6 -0.701 -0.299 2.457
C7 0.488 -1.178 2.202
O8 0.794 -1.377 0.824
C9 1.394 -0.351 0.145
C10 1.663 0.902 0.685
C11 2.266 1.870 -0.116
C12 2.592 1.603 -1.437
C13 2.314 0.345 -1.968
C14 1.718 -0.629 -1.183
H15 -1.695 -0.735 -2.258
H16 -3.225 0.103 -2.612
H17 -3.243 -1.538 -1.964
H18 -1.064 -1.035 -0.068
H19 -2.507 0.639 1.899
H20 -0.769 0.121 3.451
H21 0.311 -2.183 2.584
H22 1.367 -0.783 2.717
H23 1.389 1.141 1.701
H24 2.470 2.844 0.305
H25 3.052 2.364 -2.051
H26 2.565 0.121 -2.995
H27 1.507 -1.615 -1.574

Bonds of each atom but hydrogen, with their lengths:
C1: C2 1.507, H15 1.089, H16 1.085, H17 1.088
C2: C1 1.507, O3 1.215, N4 1.372
O3: C2 1.215
N4: C2 1.372, C5 1.388, H18 1.006
C5: N4 1.388, C6 1.337, H19 1.080
C6: C5 1.337, C7 1.500, H20 1.081
C7: C6 1.500, O8 1.426, H21 1.090, H22 1.093
O8: C7 1.426, C9 1.369
C9: O8 1.369, C10 1.391, C14 1.395
C10: C9 1.391, C11 1.394, H23 1.079
C11: C10 1.394, C12 1.387, H24 1.081
C12: C11 1.387, C13 1.393, H25 1.081
C13: C12 1.393, C14 1.386, H26 1.081
C14: C9 1.395, C13 1.386, H27 1.081

Double bonds: C2=O3, C5=C6
Aromatic bonds: C9:C10, C9:C14, C10:C11, C11:C12, C12:C13, C13:C14

SMILES: CC(=O)N/C=C\COc1ccccc1


atom x y z
O1 2.262 -2.088 -2.194
C2 1.804 -2.586 -1.195
O3 2.070 -3.860 -0.832
C4 0.912 -1.927 -0.229
C5 0.530 -0.655 -0.425
C6 -0.338 0.074 0.465
C7 -0.695 1.354 0.243
C8 -1.562 2.108 1.118
C9 -1.890 3.373 0.857
F10 -2.694 4.065 1.671
H11 2.657 -4.214 -1.512
H12 0.586 -2.502 0.627
H13 0.900 -0.144 -1.308
H14 -0.711 -0.441 1.344
H15 -0.315 1.857 -0.640
H16 -1.958 1.635 2.007
H17 -1.559 3.947 0.005

Bonds of each atom but hydrogen, with their lengths:
O1: C2 1.207
C2: O1 1.207, O3 1.351, C4 1.471
O3: C2 1.351, H11 0.966
C4: C2 1.471, C5 1.343, H12 1.081
C5: C4 1.343, C6 1.441, H13 1.085
C6: C5 1.441, C7 1.347, H14 1.085
C7: C6 1.347, C8 1.444, H15 1.085
C8: C7 1.444, C9 1.333, H16 1.082
C9: C8 1.333, F10 1.337, H17 1.079
F10: C9 1.337

Double bonds: O1=C2, C4=C5, C6=C7, C8=C9

SMILES: O=C(O)/C=C/C=C/C=C/F


atom x y z
C1 2.072 0.981 1.585
N2 1.085 0.599 0.597
C3 -0.214 0.880 0.796
O4 -0.628 1.494 1.763
C5 -1.193 0.447 -0.292
C6 -0.853 -0.774 -1.096
O7 0.257 -1.105 -1.449
N8 -2.020 -1.498 -1.438
N9 -1.755 -2.493 -2.158
N10 -1.619 -3.401 -2.801
H11 1.999 2.045 1.793
H12 1.919 0.445 2.521
H13 3.060 0.754 1.196
H14 1.332 0.016 -0.186
H15 -1.272 1.275 -1.001
H16 -2.168 0.333 0.171

Bonds of each atom but hydrogen, with their lengths:
C1: N2 1.448, H11 1.087, H12 1.089, H13 1.086
N2: C1 1.448, C3 1.344, H14 1.007
C3: N2 1.344, O4 1.218, C5 1.526
O4: C3 1.218
C5: C3 1.526, C6 1.501, H15 1.093, H16 1.085
C6: C5 1.501, O7 1.211, N8 1.415
O7: C6 1.211
N8: C6 1.415, N9 1.256
N9: N8 1.256, N10 1.121
N10: N9 1.121

Double bonds: C3=O4, C6=O7, N8=N9, N9=N10

SMILES: CNC(=O)CC(=O)N=[N+]=[N-]


atom x y z
C1 0.267 2.662 2.429
C2 0.668 1.628 1.686
C3 0.706 0.216 2.197
C4 2.090 -0.421 2.098
C5 1.117 1.845 0.269
O6 0.539 0.893 -0.624
C7 -0.810 1.013 -0.761
C8 -1.560 -0.042 -1.085
P9 -0.883 -1.720 -1.203
C10 -2.365 -2.561 -1.890
C11 0.118 -1.574 -2.739
H12 0.229 3.665 2.024
H13 -0.024 2.530 3.462
H14 0.363 0.211 3.232
H15 0.002 -0.386 1.617
H16 2.832 0.164 2.639
H17 2.408 -0.506 1.059
H18 2.075 -1.426 2.517
H19 0.873 2.860 -0.060
H20 2.191 1.698 0.172
H21 -1.208 2.014 -0.622
H22 -2.619 0.126 -1.236
H23 -2.104 -3.583 -2.161
H24 -2.756 -2.050 -2.771
H25 -3.143 -2.607 -1.128
H26 0.496 -2.560 -3.014
H27 0.965 -0.920 -2.543
H28 -0.467 -1.168 -3.564

Bonds of each atom but hydrogen, with their lengths:
C1: C2 1.335, H12 1.082, H13 1.081
C2: C1 1.335, C3 1.502, C5 1.502
C3: C2 1.502, C4 1.527, H14 1.090, H15 1.093
C4: C3 1.527, H16 1.089, H17 1.090, H18 1.089
C5: C2 1.502, O6 1.428, H19 1.095, H20 1.088
O6: C5 1.428, C7 1.361
C7: O6 1.361, C8 1.334, H21 1.086
C8: C7 1.334, P9 1.813, H22 1.083
P9: C8 1.813, C10 1.837, C11 1.839
C10: P9 1.837, H23 1.089, H24 1.091, H25 1.090
C11: P9 1.839, H26 1.091, H27 1.088, H28 1.090

Double bonds: C1=C2, C7=C8

SMILES: C=C(CC)CO/C=C\P(C)C